A distorted molecule, calculated positions (Å), displacements from the relaxed shape (Å), forces (kJ/mol/Å, ±0.9) and work on the way back, half of force times distance (kJ/mol). Atoms in the order of the SMILES, hydrogens last

CC(=O)/C(CC(F)F)=N/O:

Positions:
C1 -0.663 -2.242 1.096
C2 -0.865 -0.806 0.713
O3 -1.691 -0.092 1.249
C4 -0.015 -0.217 -0.367
C5 -0.245 1.208 -0.761
C6 0.245 2.168 0.298
F7 0.062 3.440 -0.139
F8 1.848 1.966 0.534
N9 0.861 -1.011 -0.864
O10 1.628 -0.414 -1.848
H11 0.361 -2.400 1.429
H12 -1.361 -2.492 1.889
H13 -0.818 -2.886 0.233
H14 -1.315 1.374 -0.878
H15 0.269 1.435 -1.690
H16 -0.257 2.059 1.257
H17 2.223 -1.121 -2.108

Displacements:
C1 0.000 0.000 0.000
C2 0.000 0.000 0.000
O3 0.000 0.000 0.000
C4 0.000 0.000 0.000
C5 0.000 0.000 0.000
C6 0.000 0.000 0.000
F7 0.000 0.000 0.000
F8 0.267 -0.034 0.040
N9 0.000 0.000 0.000
O10 0.000 0.000 0.000
H11 0.000 0.000 0.000
H12 0.000 0.000 0.000
H13 0.000 0.000 0.000
H14 0.000 0.000 0.000
H15 0.000 0.000 0.000
H16 0.000 0.000 0.000
H17 0.000 0.000 0.000

Forces:
C1 -1.9 1.2 0.7
C2 3.0 0.8 -1.3
O3 0.0 3.5 -0.3
C4 2.5 -13.0 4.8
C5 79.4 -2.4 11.9
C6 228.7 34.2 -13.7
F7 59.8 -80.3 36.3
F8 -434.1 48.6 -62.9
N9 2.7 8.9 -8.1
O10 -6.4 -4.6 5.6
H11 1.1 0.7 0.0
H12 0.2 0.1 -1.1
H13 -0.3 -0.4 0.1
H14 0.1 11.3 11.1
H15 -2.4 -2.0 -1.7
H16 66.8 -7.7 18.4
H17 0.7 1.1 0.2

Work:
C1 0.0
C2 0.0
O3 0.0
C4 0.0
C5 0.0
C6 0.0
F7 0.0
F8 60.0
N9 0.0
O10 0.0
H11 0.0
H12 0.0
H13 0.0
H14 0.0
H15 0.0
H16 0.0
H17 0.0

Sum of the work: 60.0 kJ/mol. Energy above the relaxed shape: 78.3 kJ/mol